Electron affinities of radicals (calculated, gas phase, 298.15 K, from a machine-learned potential, ±2 kJ/mol)

radical	anion	electron affinity (kJ/mol)
[CH2]C(=O)OCCc1cccc(CC)c1	[CH2-]C(=O)OCCc1cccc(CC)c1	187
CN(C)CCc1cccc(C([O])=O)c1	CN(C)CCc1cccc(C(=O)[O-])c1	348
CN(C)CCc1cccc(C([NH])=O)c1	CN(C)CCc1cccc(C([NH-])=O)c1	295
CN(C)CCc1cccc([NH])c1	CN(C)CCc1cccc([NH-])c1	161